Reaction thermochemistry (computed, gas phase, 298.15 K, from a machine-learned potential, ±2 kJ/mol)

{"reaction": "COC(O)c1ccoc1 = O=Cc1ccoc1 + CO (methanol)", "delta_h_kj_per_mol": 36, "delta_g_kj_per_mol": -16, "log10_k": 2.8}
{"reaction": "O=Cc1coc([N+](=O)[O-])c1 + O (water) = O=Cc1ccoc1 + O[N+](=O)[O-] (nitric acid)", "delta_h_kj_per_mol": 96, "delta_g_kj_per_mol": 91, "log10_k": -16.0}
{"reaction": "OCc1ccoc1 = O=Cc1ccoc1 + [H][H] (hydrogen)", "delta_h_kj_per_mol": 59, "delta_g_kj_per_mol": 25, "log10_k": -4.3}
{"reaction": "ON=Cc1ccoc1 + O (water) = O=Cc1ccoc1 + NO (hydroxylamine)", "delta_h_kj_per_mol": 54, "delta_g_kj_per_mol": 47, "log10_k": -8.3}
{"reaction": "FC1CCCC(Cl)O1 + Cl (hydrogen chloride) = FC1CCCCO1 + ClCl (chlorine)", "delta_h_kj_per_mol": 128, "delta_g_kj_per_mol": 126, "log10_k": -22.1}
{"reaction": "FC1CCC(Cl)CO1 + Cl (hydrogen chloride) = FC1CCCCO1 + ClCl (chlorine)", "delta_h_kj_per_mol": 118, "delta_g_kj_per_mol": 116, "log10_k": -20.4}
{"reaction": "CC(=O)N=CC(=O)O + O (water) = CC(=O)N=CC=O + OO (hydrogen peroxide)", "delta_h_kj_per_mol": 361, "delta_g_kj_per_mol": 354, "log10_k": -61.9}
{"reaction": "CC (ethane) + O=CC=NC=O = CC(=O)N=CC=O + C (methane)", "delta_h_kj_per_mol": -54, "delta_g_kj_per_mol": -52, "log10_k": 9.0}
{"reaction": "CC(=O)N=CCO = CC(=O)N=CC=O + [H][H] (hydrogen)", "delta_h_kj_per_mol": 92, "delta_g_kj_per_mol": 54, "log10_k": -9.5}
{"reaction": "CC(=O)NCC=O = CC(=O)N=CC=O + [H][H] (hydrogen)", "delta_h_kj_per_mol": 155, "delta_g_kj_per_mol": 118, "log10_k": -20.8}
{"reaction": "BCC + CC(=O)O (acetic acid) = BCCC(=O)O + C (methane)", "delta_h_kj_per_mol": -8, "delta_g_kj_per_mol": 1, "log10_k": -0.1}
{"reaction": "BCC + O=C=O (carbon dioxide) = BCCC(=O)O", "delta_h_kj_per_mol": 30, "delta_g_kj_per_mol": 72, "log10_k": -12.6}
{"reaction": "BCCC(=O)NC + O (water) = BCCC(=O)O + CN (methylamine)", "delta_h_kj_per_mol": 30, "delta_g_kj_per_mol": 26, "log10_k": -4.6}
{"reaction": "BCCC(=O)OC + O (water) = BCCC(=O)O + CO (methanol)", "delta_h_kj_per_mol": 20, "delta_g_kj_per_mol": 15, "log10_k": -2.7}